A distorted molecule: calculated positions (bohr) and forces (hartree/bohr, ±0.00018); atoms in the order of the SMILES, hydrogens last

C=CC[C@H]1C[C@@H]1CN:

Energy above the relaxed shape: 0.1952 hartree

atom x y z Fx Fy Fz
C1 2.963 -1.034 5.371 0.0491 -0.0045 0.0698
C2 1.267 -1.149 3.708 -0.1084 -0.0076 -0.1382
C3 1.680 -2.144 0.839 0.0107 -0.0962 0.0704
C4 1.248 -0.346 -1.081 -0.1491 -0.1593 -0.0311
C5 0.488 -1.290 -3.735 -0.0210 -0.0413 0.0399
C6 -1.260 0.066 -1.842 -0.1296 -0.0325 -0.0408
C7 -2.470 2.512 -2.730 0.1864 0.0641 0.1184
N8 -3.089 4.183 -0.226 0.1341 0.1133 -0.1712
H9 4.816 -1.866 4.993 -0.0040 0.0094 0.0073
H10 2.333 -0.423 7.230 0.0152 0.0003 0.0010
H11 -0.877 -0.528 3.779 0.0482 -0.0084 0.0134
H12 0.430 -4.040 0.558 0.0211 0.0466 0.0076
H13 3.621 -2.948 0.567 -0.0097 0.0086 0.0111
H14 2.408 0.822 -1.123 0.1800 0.2043 -0.0057
H15 0.940 -0.333 -5.451 0.0074 0.0043 -0.0032
H16 0.157 -3.403 -3.717 0.0080 0.0300 -0.0107
H17 -2.955 -1.390 -1.079 0.0525 0.0387 -0.0117
H18 -3.879 2.630 -3.883 -0.0863 -0.0037 -0.0682
H19 -0.577 3.651 -3.559 -0.0556 -0.0247 0.0101
H20 -1.778 3.961 0.964 0.0575 -0.0093 0.0410
H21 -4.317 3.284 0.238 -0.2063 -0.1321 0.0907